## Enthalpies of isomers (calculated, isolated molecules, 298.15 K, ±0.013 eV)

### C15H21N3O3

isomer: ΔH relative to the lowest isomer listed (eV)
- CNc1cccc(N(C)C#CN2OC[C@H](OC)[C@@H]2CO)c1: 0.082
- CNc1cccc(N(C)C#CN2OC[C@H](OC)[C@H]2CO)c1: 0.000

### C10H16F2N4O

- FC(F)[C@H]1CCCCC[C@H]1COc1nnn[nH]1: 0.094
- FC(F)[C@H]1CCCCC[C@@H]1COc1nnn[nH]1: 0.000